Conformers of OCC[C@H]1Cc2nn[nH]c2[C@@H]1O (calculated, gas phase, atoms numbered as in the SMILES, hydrogens last, ±0.004 eV)

conformer,shape,ΔE (eV)
1,H13-O1-C2-C3 71°; O1-C2-C3-C4 65°; C2-C3-C4-C5 168°; C10-C11-O12-H23 178°; hydrogen bond O12-H···O1 1.93 Å,0.000
2,H13-O1-C2-C3 -61°; O1-C2-C3-C4 -47°; C2-C3-C4-C5 -170°; C10-C11-O12-H23 -153°; hydrogen bond O12-H···O1 1.96 Å,0.064
3,H13-O1-C2-C3 -177°; O1-C2-C3-C4 -63°; C2-C3-C4-C5 72°; C10-C11-O12-H23 -58°,0.144
4,H13-O1-C2-C3 174°; O1-C2-C3-C4 -72°; C2-C3-C4-C5 -57°; C10-C11-O12-H23 -47°,0.147
5,H13-O1-C2-C3 -177°; O1-C2-C3-C4 180°; C2-C3-C4-C5 175°; C10-C11-O12-H23 -57°,0.149